Computed enthalpies of isomers (isolated molecules, 298.15 K)

**C5H4F3NO3 (±0.9 kJ/mol)**

| isomer | enthalpy above the lowest of these (kJ/mol) |
| --- | --- |
| O=C[C@H](/C=C\C(F)(F)F)[N+](=O)[O-] | 7 |
| O=C[C@H](/C=C/C(F)(F)F)[N+](=O)[O-] | 0 |

**C9H14O2S (±0.9 kJ/mol)**

| isomer | enthalpy above the lowest of these (kJ/mol) |
| --- | --- |
| CC(=O)[C@H]1C=CCC[C@H]1[S@@](C)=O | 11 |
| CC(=O)[C@H]1C=CCC[C@H]1[S@](C)=O | 6 |
| CC(=O)[C@H]1C=CCC[C@@H]1[S@](C)=O | 4 |
| CC(=O)[C@H]1C=CCC[C@@H]1[S@@](C)=O | 0 |

**C9H16F3NO2S (±1.1 kJ/mol)**

| isomer | enthalpy above the lowest of these (kJ/mol) |
| --- | --- |
| CS(=O)(=O)[C@H]1CCCN[C@H](C(F)(F)F)CC1 | 7 |
| CS(=O)(=O)[C@H]1CCCN[C@@H](C(F)(F)F)CC1 | 0 |

**C7H12O (±0.8 kJ/mol)**

| isomer | enthalpy above the lowest of these (kJ/mol) |
| --- | --- |
| CO/C=C\CC1CC1 | 6 |
| CO/C=C/CC1CC1 | 0 |

**C17H31NO4S2 (±4 kJ/mol)**

| isomer | enthalpy above the lowest of these (kJ/mol) |
| --- | --- |
| CS[C@H]1C[C@]2(C)CC[C@]3(NO)CCSCOC[C@@H]3[C@@H]2[C@@H](O)C[C@H]1O | 204 |
| O=S(=O)(CCO[C@H]1CCN[C@H](CCO)C1)[C@H]1C[C@@H]2CC[C@H]2CCS1 | 128 |
| NS(=O)(=O)[C@H]1CCC[C@]2(OCC3CCCC3)[C@@H](O)CCS[C@H]2CC1 | 13 |
| CO[C@H]1C[C@H](C(C)(C)C)C[C@H](C(=O)[C@@H]2CCCS2)C[C@@H]1S(N)(=O)=O | 0 |

**C12H19N3O2S (±1.2 kJ/mol)**

| isomer | enthalpy above the lowest of these (kJ/mol) |
| --- | --- |
| C=C[C@]1(O[C@@H](S)c2nnc[nH]2)C[C@H](CO)C[C@@H]1C | 4 |
| C=C[C@]1(O[C@@H](S)c2nnc[nH]2)C[C@H](CO)C[C@H]1C | 2 |
| C=C[C@]1(O[C@H](S)c2nnc[nH]2)C[C@@H](CO)C[C@@H]1C | 1 |
| C=C[C@]1(O[C@H](S)c2nnc[nH]2)C[C@@H](CO)C[C@H]1C | 0 |

**C12H10O (±2 kJ/mol)**

| isomer | enthalpy above the lowest of these (kJ/mol) |
| --- | --- |
| C=Cc1cocc1-c1ccccc1 | 129 |
| C=Cc1ccc(-c2ccccc2)o1 | 100 |
| C=Cc1ccc2cc(O)ccc2c1 | 32 |
| c1ccc2c3c(ccc2c1)OCC3 | 11 |
| c1ccc2cc3c(cc2c1)CCO3 | 11 |
| Oc1ccccc1-c1ccccc1 | 0 |

**C7H11NOS (±1.9 kJ/mol)**

| isomer | enthalpy above the lowest of these (kJ/mol) |
| --- | --- |
| C=C[C@H](N)S/C=C\[C@H]1CO1 | 117 |
| CSc1cc(C(C)C)no1 | 0 |